Distorted molecules, calculated forces (eV/Å, ±0.009) and positions (Å). Atoms in the order of the SMILES, hydrogens last

C#C[C@@H](NP(C)C)C(=O)O:

Energy above the relaxed shape: 1.367 eV

Forces:
C1 5.545 1.740 -4.276
C2 -1.550 -1.560 2.558
C3 -2.049 0.272 -2.849
N4 0.607 1.031 0.623
P5 0.392 -0.158 2.483
C6 -4.788 2.001 -2.784
C7 0.340 1.752 0.023
C8 -3.805 -5.979 -1.558
O9 4.177 7.203 1.744
O10 1.899 -1.266 1.568
H11 -3.237 -0.661 2.107
H12 0.113 0.892 1.674
H13 0.449 -1.672 -1.406
H14 0.816 0.442 -0.828
H15 0.438 -0.841 -0.076
H16 3.305 -1.870 2.953
H17 0.406 -0.286 -0.378
H18 -0.078 0.276 0.093
H19 -1.221 -0.973 -0.444
H20 -1.758 -0.342 -1.229

Positions:
C1 -2.475 -1.829 2.188
C2 -1.555 -1.494 1.421
C3 -0.305 -1.226 0.681
N4 -0.589 0.014 -0.078
P5 0.346 0.270 -1.558
C6 1.572 1.550 -0.944
C7 -0.796 1.343 -2.385
C8 0.920 -1.184 1.543
O9 1.540 -0.295 1.839
O10 1.214 -2.412 1.950
H11 -3.295 -1.973 2.713
H12 -0.200 -2.009 -0.168
H13 -0.727 0.856 0.577
H14 1.989 1.943 -1.837
H15 1.023 2.408 -0.478
H16 2.256 1.157 -0.361
H17 -1.163 2.173 -1.747
H18 -0.295 1.719 -3.280
H19 -1.639 0.815 -2.711
H20 2.037 -2.304 2.539

CS[C@@H](O)/C=C/OC(F)(F)F:

Energy above the relaxed shape: 11.392 eV

Forces:
C1 10.976 4.269 -3.806
S2 0.734 0.920 -0.951
C3 0.018 -1.328 2.086
O4 -8.399 1.743 4.457
C5 2.505 0.373 -11.129
C6 8.074 0.433 -4.264
O7 17.414 8.379 9.260
C8 -5.259 13.000 3.425
F9 -3.579 1.183 -0.971
F10 2.326 -4.992 -20.707
F11 -8.885 -16.386 11.872
H12 -8.235 -1.366 6.030
H13 -0.904 -0.690 -0.426
H14 -1.540 -2.016 -1.312
H15 0.573 1.338 0.958
H16 5.030 -2.269 -0.309
H17 -2.485 -1.279 2.083
H18 -8.364 -1.310 3.705

Positions:
C1 1.447 2.095 2.569
S2 1.223 2.018 0.835
C3 0.737 0.353 0.813
O4 -0.466 0.162 1.365
C5 0.583 -0.466 -0.287
C6 -0.564 -0.804 -0.961
O7 -0.651 -1.252 -2.434
C8 -1.506 -1.881 -2.875
F9 -2.516 -0.792 -2.805
F10 -1.371 -2.107 -3.944
F11 -1.984 -2.662 -2.267
H12 0.754 2.028 3.153
H13 2.372 1.593 2.925
H14 1.931 3.187 2.872
H15 1.367 -0.384 1.365
H16 -1.400 0.825 1.283
H17 1.551 -0.265 -1.107
H18 -1.422 -1.014 -0.707

COP(=O)(OC)C1CCCCC1:

Energy above the relaxed shape: 0.291 eV

Forces:
C1 0.027 0.010 -0.007
O2 0.033 -0.010 0.010
P3 -0.413 -0.081 -0.034
O4 0.005 0.005 -0.003
O5 -0.669 -0.314 -0.328
C6 1.987 2.490 3.764
C7 -0.016 0.021 -0.035
C8 0.004 -0.027 0.007
C9 -0.020 -0.011 0.028
C10 0.012 0.023 -0.001
C11 0.022 -0.019 -0.020
C12 -0.022 0.001 0.016
H13 -0.003 0.000 0.000
H14 -0.005 0.001 0.002
H15 -0.009 -0.001 0.008
H16 -0.916 -1.251 -1.789
H17 0.247 -1.123 -0.439
H18 -0.267 0.285 -1.156
H19 -0.001 -0.002 0.011
H20 0.001 0.012 -0.011
H21 -0.006 -0.003 -0.006
H22 0.003 0.009 -0.012
H23 0.012 -0.006 -0.006
H24 0.000 -0.003 0.001
H25 -0.005 -0.008 -0.002
H26 -0.010 0.003 0.002
H27 -0.011 -0.001 0.006
H28 0.004 0.002 -0.009
H29 0.013 -0.004 0.002

Positions:
C1 -0.873 3.291 1.709
O2 -0.877 1.897 1.378
P3 0.274 1.350 0.443
O4 0.551 2.134 -0.763
O5 1.514 1.274 1.439
C6 2.791 1.484 0.895
C7 -0.261 -0.338 0.175
C8 0.853 -1.144 -0.504
C9 0.401 -2.575 -0.777
C10 -0.880 -2.605 -1.604
C11 -1.986 -1.809 -0.921
C12 -1.548 -0.372 -0.658
H13 -0.791 3.891 0.805
H14 -0.043 3.513 2.378
H15 -1.813 3.494 2.209
H16 3.346 2.117 1.743
H17 3.365 0.600 0.820
H18 2.808 2.105 0.043
H19 -0.459 -0.765 1.163
H20 1.116 -0.657 -1.447
H21 1.748 -1.148 0.120
H22 0.226 -3.084 0.176
H23 1.196 -3.121 -1.287
H24 -1.198 -3.635 -1.770
H25 -0.680 -2.168 -2.587
H26 -2.889 -1.814 -1.531
H27 -2.239 -2.288 0.030
H28 -1.362 0.135 -1.608
H29 -2.337 0.180 -0.147

N#CCCC(=O)/C=C\c1cccs1:

Energy above the relaxed shape: 3.571 eV

Forces:
N1 2.090 -7.931 -6.175
C2 -1.644 6.531 5.966
C3 -0.217 4.177 -2.919
C4 -7.310 -1.631 0.349
C5 6.092 -0.697 2.803
O6 -2.925 0.625 -1.323
C7 3.369 -7.424 -3.500
C8 -5.187 6.886 2.433
C9 0.135 3.197 1.740
C10 -1.844 3.056 0.504
C11 0.681 1.644 1.360
C12 2.545 -7.634 -3.752
S13 0.421 -0.347 0.271
H14 0.392 -1.152 1.005
H15 0.254 -0.532 0.972
H16 1.931 -0.914 1.093
H17 2.146 1.807 -1.028
H18 -0.338 -0.494 -1.164
H19 0.403 -0.583 0.272
H20 1.014 -0.775 0.251
H21 -1.089 -0.823 -0.871
H22 -0.920 3.011 1.711

Positions:
N1 2.528 -4.631 -2.351
C2 2.298 -3.796 -1.697
C3 2.029 -2.660 -0.895
C4 0.727 -2.017 -1.369
C5 0.189 -0.841 -0.526
O6 1.090 -0.545 0.340
C7 -1.101 -0.247 -0.700
C8 -1.706 0.714 -0.233
C9 -1.361 1.666 0.734
C10 -0.222 1.892 1.477
C11 -0.320 3.159 2.209
C12 -1.491 3.987 2.119
S13 -2.506 3.053 0.988
H14 2.690 -1.820 -1.265
H15 2.015 -2.680 0.159
H16 0.310 -1.778 -2.426
H17 -0.195 -2.849 -1.035
H18 -1.712 -0.882 -1.286
H19 -2.700 0.958 -0.655
H20 0.642 1.311 1.374
H21 0.534 3.553 2.848
H22 -1.878 4.789 2.565

C=C(C)/C=C/C=C\C:

Energy above the relaxed shape: 9.443 eV

Forces:
C1 14.854 5.072 1.952
C2 -17.902 -4.104 -2.717
C3 -27.323 -11.351 19.807
C4 9.913 1.543 3.143
C5 -5.598 -2.829 -4.035
C6 1.974 1.046 -1.617
C7 -2.840 -2.543 -0.414
C8 0.564 10.887 1.928
H9 0.173 0.032 -1.826
H10 -1.931 -0.901 2.830
H11 29.505 10.254 -18.146
H12 -0.439 0.116 0.001
H13 -0.173 0.322 -1.161
H14 -1.845 0.465 -2.593
H15 0.654 1.045 2.997
H16 0.675 0.421 1.318
H17 -0.091 -0.002 -0.431
H18 0.022 -0.791 0.202
H19 -2.567 -5.838 -1.077
H20 2.376 -2.847 -0.160

Positions:
C1 3.206 1.119 -0.488
C2 2.112 0.725 -0.638
C3 1.393 0.755 -2.109
C4 1.017 0.375 0.461
C5 -0.193 0.029 0.499
C6 -0.966 -0.417 1.663
C7 -2.170 -0.903 1.657
C8 -3.009 -1.192 0.414
H9 3.570 1.184 0.599
H10 3.938 1.457 -1.430
H11 2.015 0.977 -2.439
H12 0.589 1.460 -2.110
H13 1.093 -0.292 -2.129
H14 1.649 0.321 1.559
H15 -0.637 -0.228 -0.628
H16 -0.442 -0.410 2.568
H17 -2.562 -1.206 2.633
H18 -2.545 -0.662 -0.436
H19 -3.452 -1.987 0.121
H20 -4.004 -0.266 0.522

C=C[C@@H](S/C=C/CO)[N+](=O)[O-]:

Energy above the relaxed shape: 4.302 eV

Forces:
C1 0.696 -3.969 -2.092
C2 2.028 1.709 -2.062
C3 1.864 5.601 -2.000
S4 0.115 -2.295 -0.922
C5 2.762 2.557 -1.569
C6 8.624 8.400 -8.182
C7 2.643 -4.697 6.346
O8 -3.749 1.763 -3.611
N9 -1.374 -2.963 -0.833
O10 0.385 0.845 0.066
O11 0.448 0.571 1.026
H12 -0.286 3.485 0.663
H13 -0.644 -0.425 1.488
H14 -1.269 -2.244 2.067
H15 -2.127 -2.370 1.752
H16 -2.245 -2.573 1.638
H17 -7.574 -3.671 7.318
H18 -0.453 -0.752 -1.853
H19 -4.790 3.229 -1.152
H20 4.944 -2.201 1.913

Positions:
C1 0.919 -3.322 -1.766
C2 0.377 -2.852 -0.654
C3 0.456 -1.430 -0.405
S4 -1.220 -0.697 -0.336
C5 -0.892 0.929 -0.117
C6 -1.513 1.561 0.850
C7 -1.079 3.194 0.811
O8 -0.038 3.663 0.087
N9 1.152 -1.003 0.926
O10 1.933 -0.097 0.964
O11 0.814 -1.766 1.819
H12 0.949 -4.548 -1.982
H13 1.381 -2.738 -2.617
H14 -0.043 -3.340 0.121
H15 1.166 -0.711 -1.188
H16 -0.103 1.651 -0.804
H17 -2.136 1.263 1.424
H18 -0.782 3.384 1.965
H19 -1.805 3.833 0.804
H20 0.696 3.305 0.404

CCC(=O)O[C@@H](C)CS(C)(=O)=O:

Energy above the relaxed shape: 0.548 eV

Forces:
C1 0.020 0.019 -0.011
C2 -0.020 -0.037 -0.004
C3 0.070 -0.019 -0.010
O4 -0.023 0.033 -0.005
O5 -0.063 0.009 -0.043
C6 0.030 0.008 0.103
C7 -0.013 -0.014 -0.044
C8 -0.028 -0.143 0.177
S9 2.999 -5.174 8.335
C10 0.120 -0.046 0.227
O11 0.111 -0.117 0.030
O12 -3.244 5.517 -8.722
H13 -0.009 -0.008 0.001
H14 -0.004 0.001 0.003
H15 -0.005 -0.003 0.005
H16 0.002 0.013 0.002
H17 -0.002 0.027 -0.004
H18 0.005 -0.016 -0.006
H19 -0.003 0.002 0.004
H20 0.019 0.001 0.000
H21 0.002 0.000 0.007
H22 0.070 0.026 -0.014
H23 0.018 0.007 0.008
H24 -0.036 -0.056 -0.037
H25 -0.015 -0.014 -0.002
H26 -0.001 -0.015 0.000

Positions:
C1 -1.062 0.542 -3.452
C2 -0.233 1.117 -2.319
C3 0.148 0.081 -1.304
O4 -0.200 -1.073 -1.309
O5 0.956 0.615 -0.360
C6 1.263 -0.204 0.774
C7 2.743 -0.048 1.055
C8 0.438 0.263 1.964
S9 -1.335 0.145 1.832
C10 -1.652 -1.569 1.557
O11 -1.857 0.497 3.120
O12 -1.728 0.813 0.764
H13 -1.983 0.109 -3.071
H14 -0.518 -0.241 -3.976
H15 -1.315 1.323 -4.166
H16 0.685 1.583 -2.679
H17 -0.779 1.886 -1.773
H18 1.030 -1.238 0.526
H19 3.031 -0.645 1.919
H20 3.319 -0.380 0.195
H21 2.982 0.996 1.253
H22 0.710 -0.294 2.861
H23 0.605 1.326 2.154
H24 -1.228 -2.145 2.375
H25 -2.736 -1.657 1.562
H26 -1.248 -1.859 0.591

CC/C=C/C=N/C#N:

Energy above the relaxed shape: 1.775 eV

Forces:
C1 7.862 -1.119 8.295
C2 -0.669 -1.414 2.723
C3 -3.172 -1.226 -6.688
C4 3.088 1.045 3.685
C5 -2.980 -0.378 -1.344
N6 1.039 -0.357 -0.803
C7 0.228 0.341 1.244
N8 0.361 -0.102 -0.103
H9 0.225 1.694 -2.093
H10 -0.313 -0.992 -0.939
H11 -6.922 -0.319 -4.949
H12 0.848 1.082 -2.013
H13 0.221 1.186 0.288
H14 1.155 -0.145 0.442
H15 -1.567 0.480 1.289
H16 0.595 0.225 0.966

Positions:
C1 -2.379 0.352 -1.006
C2 -1.086 -0.185 -1.681
C3 0.215 -0.235 -0.781
C4 0.281 0.005 0.456
C5 1.612 -0.036 1.123
N6 1.666 0.285 2.365
C7 2.919 0.147 2.829
N8 3.917 0.084 3.417
H9 -2.557 -0.378 -0.043
H10 -2.216 1.361 -0.518
H11 -3.153 0.275 -1.513
H12 -0.927 0.436 -2.488
H13 -1.261 -1.243 -2.048
H14 0.960 -0.601 -1.456
H15 -0.505 0.459 0.949
H16 2.355 -0.408 0.403